Calculated conformers (isolated molecules, atoms numbered as in the SMILES, hydrogens last, ±0.4 kJ/mol):

**c1cnnc(OC[C@]23CCCCCC[C@H]2CCCC3)c1**

conformer,shape,energy above the lowest (kJ/mol)
1,N4-C5-O6-C7 0°; C5-O6-C7-C8 -177°; O6-C7-C8-C9 -58°; C7 on C8 axial; C9 on C8 equatorial; C14 on C15 axial,0.0
2,N4-C5-O6-C7 0°; C5-O6-C7-C8 180°; O6-C7-C8-C9 -57°; C7 on C8 axial; C9 on C8 equatorial; C14 on C15 axial,5.5
3,N4-C5-O6-C7 1°; C5-O6-C7-C8 -179°; O6-C7-C8-C9 78°; C7 on C8 axial; C9 on C8 equatorial; C14 on C15 axial,5.7
4,N4-C5-O6-C7 -1°; C5-O6-C7-C8 -179°; O6-C7-C8-C9 73°; C7 on C8 axial; C9 on C8 equatorial; C14 on C15 axial,5.7

**c1cnnc(OC[C@]23CCCCCC[C@@H]2CCCC3)c1**

conformer,shape,energy above the lowest (kJ/mol)
1,N4-C5-O6-C7 1°; C5-O6-C7-C8 179°; O6-C7-C8-C9 -50°; C7 on C8 axial; C9 on C8 equatorial; C14 on C15 equatorial,0.0
2,N4-C5-O6-C7 1°; C5-O6-C7-C8 180°; O6-C7-C8-C9 -54°; C7 on C8 axial; C9 on C8 equatorial; C14 on C15 equatorial,4.3
3,N4-C5-O6-C7 1°; C5-O6-C7-C8 -136°; O6-C7-C8-C9 -52°; C7 on C8 axial; C9 on C8 equatorial; C14 on C15 equatorial,9.4
4,N4-C5-O6-C7 -1°; C5-O6-C7-C8 179°; O6-C7-C8-C9 180°; C7 on C8 axial; C9 on C8 equatorial; C14 on C15 equatorial,10.1
5,N4-C5-O6-C7 -1°; C5-O6-C7-C8 -179°; O6-C7-C8-C9 61°; C7 on C8 axial; C9 on C8 equatorial; C14 on C15 equatorial,13.2

**OCCc1cc(C(F)(F)F)no1**

conformer,shape,energy above the lowest (kJ/mol)
1,H13-O1-C2-C3 62°; O1-C2-C3-C4 -73°; C2-C3-C4-C5 -125°; C5-C6-C7-F8 -71°,0.0
2,H13-O1-C2-C3 71°; O1-C2-C3-C4 62°; C2-C3-C4-C5 -20°; C5-C6-C7-F8 177°,1.9
3,H13-O1-C2-C3 -179°; O1-C2-C3-C4 -178°; C2-C3-C4-C5 110°; C5-C6-C7-F8 -169°,2.2
4,H13-O1-C2-C3 72°; O1-C2-C3-C4 178°; C2-C3-C4-C5 108°; C5-C6-C7-F8 117°,6.1
5,H13-O1-C2-C3 173°; O1-C2-C3-C4 -63°; C2-C3-C4-C5 -64°; C5-C6-C7-F8 -131°,7.5

**CSCC(=N)OCc1ccc(C)cc1**

conformer,shape,energy above the lowest (kJ/mol)
1,C1-S2-C3-C4 -71°; S2-C3-C4-N5 -16°; C3-C4-O6-C7 177°; C4-O6-C7-C8 -179°; O6-C7-C8-C9 -100°,0.0
2,C1-S2-C3-C4 66°; S2-C3-C4-N5 -100°; C3-C4-O6-C7 -174°; C4-O6-C7-C8 176°; O6-C7-C8-C9 -49°,6.0
3,C1-S2-C3-C4 67°; S2-C3-C4-N5 -99°; C3-C4-O6-C7 -173°; C4-O6-C7-C8 69°; O6-C7-C8-C9 -150°,6.5
4,C1-S2-C3-C4 -66°; S2-C3-C4-N5 100°; C3-C4-O6-C7 179°; C4-O6-C7-C8 85°; O6-C7-C8-C9 -106°,6.8
5,C1-S2-C3-C4 180°; S2-C3-C4-N5 0°; C3-C4-O6-C7 180°; C4-O6-C7-C8 -180°; O6-C7-C8-C9 -90°,10.9